## Calculated electron affinities of radicals (gas phase, 298.15 K, machine-learned potential, ±0.6 kcal/mol)

| radical | anion | electron affinity (kcal/mol) |
| --- | --- | --- |
| CCCCCC[CH]C=O | CCCCCC[CH-]C=O | 40.4 |
| COC(=O)c1nc([NH])n(C(=O)OC)n1 | COC(=O)c1nc([NH-])n(C(=O)OC)n1 | 68.4 |
| O=C([CH]C1CCC1)c1ccc(Cl)cc1 | O=C([CH-]C1CCC1)c1ccc(Cl)cc1 | 51.0 |
| [CH2]C(=O)c1cccc(NCc2ccccc2)c1 | [CH2-]C(=O)c1cccc(NCc2ccccc2)c1 | 48.2 |
| CC(=O)c1cccc([N]Cc2ccccc2)c1 | CC(=O)c1cccc([N-]Cc2ccccc2)c1 | 49.5 |